## Calculated electron affinities of radicals (gas phase, 298.15 K, from a machine-learned potential, ±0.02 eV)

| radical | anion | electron affinity (eV) |
| --- | --- | --- |
| CC(=O)N1CC1C[NH] | CC(=O)N1CC1C[NH-] | 1.240 |
| [CH2]C(=O)N1CC1CN | [CH2-]C(=O)N1CC1CN | 1.972 |
| CC(=O)N1C[C]1C=O | CC(=O)N1C[C-]1C=O | 2.100 |
| [CH2]C(=O)N1CC1C=O | [CH2-]C(=O)N1CC1C=O | 2.307 |